**Isomers, computed (gas phase, 298.15 K, from a machine-learned potential, ±0.3 kcal/mol)**

C18H30N2O2:

isomer	enthalpy above the lowest of these (kcal/mol)
C=C[C@]1(NC(=O)C2CCCOCCC2)CCN[C@H]2CCC[C@H]21	0.0
C=C[C@]1(NC(=O)C2CCCOCCC2)CCN[C@@H]2CCC[C@@H]21	0.6
C=C[C@]1(NC(=O)C2CCCOCCC2)CCN[C@H]2CCC[C@@H]21	2.3
C=C[C@]1(NC(=O)C2CCCOCCC2)CCN[C@@H]2CCC[C@H]21	3.2

C9H14O3S:

isomer	enthalpy above the lowest of these (kcal/mol)
C=C[C@H](OC(=O)C[S@@](C)=O)C1CC1	0.0
C=C[C@H](OC(=O)C[S@](C)=O)C1CC1	0.1

C10H12N2O:

isomer	enthalpy above the lowest of these (kcal/mol)
COC/C=C/C=N/c1ccncc1	0.0
COC/C=C/C=N\c1ccncc1	1.2
COC/C=C\C=N\c1ccncc1	1.7
COC/C=C\C=N/c1ccncc1	4.2

C16H24BrClO2S:

isomer	enthalpy above the lowest of these (kcal/mol)
CC[C@]1(C=O)CC[C@](Cl)([C@@H](C)CBr)[C@H](C(=O)C2CCC2)S1	0.0
CC[C@]1(C=O)CC[C@](Cl)([C@H](C)CBr)[C@@H](C(=O)C2CCC2)S1	1.0
CC[C@]1(C=O)CC[C@](Cl)([C@H](C)CBr)[C@H](C(=O)C2CCC2)S1	1.5